A relaxed molecule, calculated positions (Å). Atoms in the order of the SMILES, hydrogens last

C1: at (2.99, -2.84, 0.45)
C2: at (1.94, -2.11, 1.15)
C3: at (1.08, -1.50, 1.73)
C4: at (0.02, -0.74, 2.39)
C5: at (-0.84, 0.11, 1.47)
O6: at (-1.91, 0.53, 1.84)
C7: at (-0.29, 0.42, 0.10)
N8: at (-1.19, 1.30, -0.59)
C9: at (-1.00, 1.60, -1.90)
C10: at (-2.04, 2.49, -2.53)
O11: at (-0.03, 1.19, -2.52)
H12: at (2.97, -2.59, -0.61)
H13: at (3.97, -2.58, 0.84)
H14: at (2.84, -3.91, 0.55)
H15: at (0.45, -0.05, 3.13)
H16: at (-0.66, -1.39, 2.94)
H17: at (-0.15, -0.51, -0.45)
H18: at (0.71, 0.85, 0.20)
H19: at (-2.02, 1.58, -0.10)
H20: at (-1.56, 3.41, -2.85)
H21: at (-2.86, 2.73, -1.85)
H22: at (-2.43, 1.99, -3.41)

SMILES: CC#CCC(=O)CNC(C)=O